Enthalpies of homolysis (calculated, isolated molecules, 298.15 K, some bonds left out, ±2 kJ/mol)

CCC(O)C(O)P(C)C

| bond | radicals formed | enthalpy of homolysis (kJ/mol) |
| --- | --- | --- |
| C-P | CCC(O)[CH]O + C[P]C | 280 |
| C-P | CCC(O)C(O)[P]C + [CH3] (methyl radical) | 314 |
| C-C | CC[CH]O + CP(C)[CH]O | 340 |
| C-C | [CH2]C (ethyl radical) + CP(C)C(O)[CH]O | 356 |
| C-C | [CH3] (methyl radical) + [CH2]C(O)C(O)P(C)C | 378 |
| C-O | CCC(O)[CH]P(C)C + [OH] (hydroxyl radical) | 379 |
| C-H | CCC(O)[C](O)P(C)C + [H] (hydrogen atom) | 381 |
| C-H | CC[C](O)C(O)P(C)C + [H] (hydrogen atom) | 394 |
| O-H | CCC(O)C([O])P(C)C + [H] (hydrogen atom) | 400 |
| C-O | CC[CH]C(O)P(C)C + [OH] (hydroxyl radical) | 405 |
| C-H | [CH2]P(C)C(O)C(O)CC + [H] (hydrogen atom) | 408 |
| C-H | C[CH]C(O)C(O)P(C)C + [H] (hydrogen atom) | 418 |
| C-H | [CH2]CC(O)C(O)P(C)C + [H] (hydrogen atom) | 425 |
| O-H | CCC([O])C(O)P(C)C + [H] (hydrogen atom) | 444 |

CCC(O)C(O)SC

| bond | radicals formed | enthalpy of homolysis (kJ/mol) |
| --- | --- | --- |
| C-S | CCC(O)[CH]O + C[S] | 297 |
| C-S | CCC(O)C(O)[S] + [CH3] (methyl radical) | 315 |
| C-C | CC[CH]O + CS[CH]O | 348 |
| C-C | [CH2]C (ethyl radical) + CSC(O)[CH]O | 361 |
| C-C | [CH3] (methyl radical) + [CH2]C(O)C(O)SC | 379 |
| C-O | CCC(O)[CH]SC + [OH] (hydroxyl radical) | 387 |
| C-H | CCC(O)[C](O)SC + [H] (hydrogen atom) | 393 |
| C-H | CC[C](O)C(O)SC + [H] (hydrogen atom) | 394 |
| C-H | [CH2]SC(O)C(O)CC + [H] (hydrogen atom) | 396 |
| C-O | CC[CH]C(O)SC + [OH] (hydroxyl radical) | 403 |
| C-H | [CH2]CC(O)C(O)SC + [H] (hydrogen atom) | 424 |
| O-H | CCC(O)C([O])SC + [H] (hydrogen atom) | 434 |
| O-H | CCC([O])C(O)SC + [H] (hydrogen atom) | 447 |